Bond lengths and angles (computed, gas phase, atoms numbered as in the SMILES, hydrogens last)

O=C(Oc1cnns1)[C@@H]1C[C@@H](OC(F)(F)F)C[C@H]1OC(F)(F)F:

bond	length (Å)
O1=C2	1.200
C2-O3	1.359
O3-C4	1.365
C4:C5	1.367
C5:N6	1.359
N6:N7	1.290
N7:S8	1.679
C2-C9	1.501
C9-C10	1.548
C10-C11	1.521
C11-O12	1.433
O12-C13	1.341
C13-F14	1.339
C13-F15	1.318
C13-F16	1.337
C11-C17	1.521
C17-C18	1.518
C18-O19	1.435
O19-C20	1.341
C20-F21	1.344
C20-F22	1.334
C20-F23	1.317
S8:C4	1.703
C18-C9	1.548
C5-H24	1.076
C9-H25	1.086
C10-H26	1.089
C10-H27	1.088
C11-H28	1.091
C17-H29	1.086
C17-H30	1.091
C18-H31	1.089

angle	value (degrees)
O1-C2-O3	123.1
O1-C2-C9	125.9
O3-C2-C9	110.9
C2-O3-C4	118.6
O3-C4-C5	122.2
O3-C4-S8	129.2
C5-C4-S8	108.6
C4-C5-N6	113.5
C5-N6-N7	113.8
N6-N7-S8	112.5
N7-S8-C4	91.6
C2-C9-C10	110.0
C2-C9-C18	111.3
C10-C9-C18	105.3

O=C(Oc1cnns1)[C@@H]1C[C@H](OC(F)(F)F)C[C@@H]1OC(F)(F)F:

bond	length (Å)
O1=C2	1.196
C2-O3	1.363
O3-C4	1.364
C4:C5	1.367
C5:N6	1.359
N6:N7	1.290
N7:S8	1.680
C2-C9	1.501
C9-C10	1.525
C10-C11	1.531
C11-O12	1.441
O12-C13	1.338
C13-F14	1.317
C13-F15	1.341
C13-F16	1.339
C11-C17	1.542
C17-C18	1.522
C18-O19	1.445
O19-C20	1.342
C20-F21	1.316
C20-F22	1.338
C20-F23	1.338
S8:C4	1.702
C18-C9	1.529
C5-H24	1.077
C9-H25	1.093
C10-H26	1.086
C10-H27	1.089
C11-H28	1.088
C17-H29	1.085
C17-H30	1.090
C18-H31	1.087

angle	value (degrees)
O1-C2-O3	123.4
O1-C2-C9	126.9
O3-C2-C9	109.8
C2-O3-C4	118.6
O3-C4-C5	122.3
O3-C4-S8	129.1
C5-C4-S8	108.6
C4-C5-N6	113.5
C5-N6-N7	113.8
N6-N7-S8	112.5
N7-S8-C4	91.6
C2-C9-C10	113.9
C2-C9-C18	112.8
C10-C9-C18	103.5

O=C(Oc1cnns1)[C@@H]1C[C@H](OC(F)(F)F)C[C@H]1OC(F)(F)F:

bond	length (Å)
O1=C2	1.197
C2-O3	1.363
O3-C4	1.364
C4:C5	1.367
C5:N6	1.359
N6:N7	1.290
N7:S8	1.680
C2-C9	1.506
C9-C10	1.535
C10-C11	1.524
C11-O12	1.449
O12-C13	1.340
C13-F14	1.318
C13-F15	1.337
C13-F16	1.338
C11-C17	1.515
C17-C18	1.526
C18-O19	1.435
O19-C20	1.341
C20-F21	1.336
C20-F22	1.339
C20-F23	1.318
S8:C4	1.703
C18-C9	1.547
C5-H24	1.077
C9-H25	1.090
C10-H26	1.089
C10-H27	1.085
C11-H28	1.087
C17-H29	1.086
C17-H30	1.091
C18-H31	1.088

angle	value (degrees)
O1-C2-O3	123.1
O1-C2-C9	127.3
O3-C2-C9	109.6
C2-O3-C4	118.7
O3-C4-C5	122.3
O3-C4-S8	129.1
C5-C4-S8	108.7
C4-C5-N6	113.4
C5-N6-N7	113.8
N6-N7-S8	112.5
N7-S8-C4	91.6
C2-C9-C10	112.7
C2-C9-C18	111.6
C10-C9-C18	106.3